**Bond dissociation enthalpy by substituent (calculated, isolated molecules, 298.15 K, ±0.02 eV)**

substituent: molecule; product; bond dissociation enthalpy (eV)
formyl: O=CCNS(=O)(=O)CBr; O=C[CH]NS(=O)(=O)CBr + [H]; 3.554
cyano: N#CCNS(=O)(=O)CBr; N#C[CH]NS(=O)(=O)CBr + [H]; 3.811
aminomethyl: NCCNS(=O)(=O)CBr; NC[CH]NS(=O)(=O)CBr + [H]; 4.075
cyclopropyl: O=S(=O)(CBr)NCC1CC1; O=S(=O)(CBr)N[CH]C1CC1 + [H]; 4.080
acetamido: CC(=O)NCNS(=O)(=O)CBr; CC(=O)N[CH]NS(=O)(=O)CBr + [H]; 4.111
methylsulfonyl: CS(=O)(=O)CNS(=O)(=O)CBr; CS(=O)(=O)[CH]NS(=O)(=O)CBr + [H]; 4.125
isopropyl: CC(C)CNS(=O)(=O)CBr; CC(C)[CH]NS(=O)(=O)CBr + [H]; 4.127
hydroxymethyl: O=S(=O)(CBr)NCCO; O=S(=O)(CBr)N[CH]CO + [H]; 4.130
tert-butyl: CC(C)(C)CNS(=O)(=O)CBr; CC(C)(C)[CH]NS(=O)(=O)CBr + [H]; 4.144
H: CNS(=O)(=O)CBr; [CH2]NS(=O)(=O)CBr + [H]; 4.161
benzyl: O=S(=O)(CBr)NCCc1ccccc1; O=S(=O)(CBr)N[CH]Cc1ccccc1 + [H]; 4.174
trifluoromethyl: O=S(=O)(CBr)NCC(F)(F)F; O=S(=O)(CBr)N[CH]C(F)(F)F + [H]; 4.208

H: CNCCO; CN[CH]CO + [H]; 3.970
methyl: CCNCCO; CCN[CH]CO + [H]; 3.977
carbamoyl: NC(=O)CNCCO; NC(=O)CN[CH]CO + [H]; 3.980
hydroxymethyl: OCCNCCO; OC[CH]NCCO + [H]; 4.018
vinyl: C=CCNCCO; C=CCN[CH]CO + [H]; 4.030
methoxy: COCNCCO; COCN[CH]CO + [H]; 4.048
methoxycarbonyl: COC(=O)CNCCO; COC(=O)CN[CH]CO + [H]; 4.050
dimethylamino: CN(C)CNCCO; CN(C)CN[CH]CO + [H]; 4.056
acetamido: CC(=O)NCNCCO; CC(=O)NCN[CH]CO + [H]; 4.059
carboxy: O=C(O)CNCCO; O=C(O)CN[CH]CO + [H]; 4.064
acetyl: CC(=O)CNCCO; CC(=O)CN[CH]CO + [H]; 4.090
fluoro: OCCNCF; OC[CH]NCF + [H]; 4.122

carbamoyl: NC(=O)c1cccc2cc(C3CC3)[nH]c12; NC(=O)c1[c]ccc2cc(C3CC3)[nH]c12 + [H]; 4.821
tert-butyl: CC(C)(C)c1cccc2cc(C3CC3)[nH]c12; CC(C)(C)c1[c]ccc2cc(C3CC3)[nH]c12 + [H]; 4.821
acetyl: CC(=O)c1cccc2cc(C3CC3)[nH]c12; CC(=O)c1[c]ccc2cc(C3CC3)[nH]c12 + [H]; 4.870
ethyl: CCc1cccc2cc(C3CC3)[nH]c12; CCc1[c]ccc2cc(C3CC3)[nH]c12 + [H]; 4.893
aminomethyl: NCc1cccc2cc(C3CC3)[nH]c12; NCc1[c]ccc2cc(C3CC3)[nH]c12 + [H]; 4.896
methyl: Cc1cccc2cc(C3CC3)[nH]c12; Cc1[c]ccc2cc(C3CC3)[nH]c12 + [H]; 4.897
H: c1ccc2[nH]c(C3CC3)cc2c1; [c]1ccc2cc(C3CC3)[nH]c2c1 + [H]; 4.898
acetamido: CC(=O)Nc1cccc2cc(C3CC3)[nH]c12; CC(=O)Nc1[c]ccc2cc(C3CC3)[nH]c12 + [H]; 4.915
methylthio: CSc1cccc2cc(C3CC3)[nH]c12; CSc1[c]ccc2cc(C3CC3)[nH]c12 + [H]; 4.932
methoxycarbonyl: COC(=O)c1cccc2cc(C3CC3)[nH]c12; COC(=O)c1[c]ccc2cc(C3CC3)[nH]c12 + [H]; 4.943
bromo: Brc1cccc2cc(C3CC3)[nH]c12; Brc1[c]ccc2cc(C3CC3)[nH]c12 + [H]; 4.957
chloro: Clc1cccc2cc(C3CC3)[nH]c12; Clc1[c]ccc2cc(C3CC3)[nH]c12 + [H]; 4.975